# Enthalpies of isomers, calculated (gas phase, 298.15 K)

## C7H4F3N3O (±0.6 kcal/mol)

{"isomer": "FC(F)(F)Oc1cccc2n[nH]nc12", "enthalpy_above_the_lowest_of_these_kcal_per_mol": 28.9}
{"isomer": "COc1cc(C#N)nc(C(F)(F)F)n1", "enthalpy_above_the_lowest_of_these_kcal_per_mol": 23.1}
{"isomer": "FC(F)(F)Oc1cncc2[nH]ncc12", "enthalpy_above_the_lowest_of_these_kcal_per_mol": 22.8}
{"isomer": "N#CCc1nccc(OC(F)(F)F)n1", "enthalpy_above_the_lowest_of_these_kcal_per_mol": 12.7}
{"isomer": "N#CCc1ccnc(OC(F)(F)F)n1", "enthalpy_above_the_lowest_of_these_kcal_per_mol": 11.4}
{"isomer": "FC(F)(F)Oc1ccc2[nH]cnc2n1", "enthalpy_above_the_lowest_of_these_kcal_per_mol": 0.0}

## C4H7NO3 (±0.18 kcal/mol)

{"isomer": "COO/C=C\\C(N)=O", "enthalpy_above_the_lowest_of_these_kcal_per_mol": 2.4}
{"isomer": "COO/C=C/C(N)=O", "enthalpy_above_the_lowest_of_these_kcal_per_mol": 0.0}

## C10H20ClN6O2P (±0.3 kcal/mol)

{"isomer": "C[P@](CCl)[C@@](CN)(CCCO)n1nnc(C(=O)CN)n1", "enthalpy_above_the_lowest_of_these_kcal_per_mol": 1.1}
{"isomer": "C[P@](CCl)[C@](CN)(CCCO)n1nnc(C(=O)CN)n1", "enthalpy_above_the_lowest_of_these_kcal_per_mol": 0.0}

## C7H14O3 (±0.2 kcal/mol)

{"isomer": "COCC[C@H](CO)[C@@H]1CO1", "enthalpy_above_the_lowest_of_these_kcal_per_mol": 0.1}
{"isomer": "COCC[C@H](CO)[C@H]1CO1", "enthalpy_above_the_lowest_of_these_kcal_per_mol": 0.0}

## C13H18FNO2 (±0.7 kcal/mol)

{"isomer": "CO[C@H](c1c(F)cccc1/C=N/O)C(C)(C)C", "enthalpy_above_the_lowest_of_these_kcal_per_mol": 51.2}
{"isomer": "OCC[C@H]1C[C@H](F)C[C@@H]1OCc1cccnc1", "enthalpy_above_the_lowest_of_these_kcal_per_mol": 21.1}
{"isomer": "C[C@H](Cc1ccc(F)cc1)OC(=O)CN(C)C", "enthalpy_above_the_lowest_of_these_kcal_per_mol": 10.6}
{"isomer": "C[C@H](CN(C)C)OC(=O)Cc1ccc(F)cc1", "enthalpy_above_the_lowest_of_these_kcal_per_mol": 10.6}
{"isomer": "COC(=O)C[C@H](N)C(C)(C)c1cccc(F)c1", "enthalpy_above_the_lowest_of_these_kcal_per_mol": 0.0}

## C12H20BNO4S (±0.8 kcal/mol)

{"isomer": "C#C[C@H]1[C@H](SC)CCN(C=O)[C@H]1OCCCB(O)O", "enthalpy_above_the_lowest_of_these_kcal_per_mol": 43.7}
{"isomer": "NC(=O)[C@]12C[C@H](B(O)O)CCS[C@H]1C[C@@H]1COC[C@@H]12", "enthalpy_above_the_lowest_of_these_kcal_per_mol": 0.0}